## Bond strengths (computed, gas phase, 298.15 K, some bonds left out, ±0.5 kcal/mol)

### CC(=O)c1nc(F)co1

bond: radicals formed; bond dissociation enthalpy (kcal/mol)
C-C: methyl radical, [CH3] + O=[C]c1nc(F)co1; 89.6
C-H: [CH2]C(=O)c1nc(F)co1 + hydrogen atom, [H]; 95.7
C-C: acetyl radical, C[C]=O + Fc1co[c]n1; 103.7
C-H: CC(=O)c1nc(F)[c]o1 + hydrogen atom, [H]; 123.5
C-F: CC(=O)c1n[c]co1 + fluorine atom, [F]; 129.1

### CC1NCCCCN1

C-C: methyl radical, [CH3] + [CH]1NCCCCN1; 81.1
C-H: CC1N[CH]CCCN1 + hydrogen atom, [H]; 89.2
C-H: C[C]1NCCCCN1 + hydrogen atom, [H]; 91.9
N-H: CC1[N]CCCCN1 + hydrogen atom, [H]; 93.8
C-H: CC1NC[CH]CCN1 + hydrogen atom, [H]; 96.1
C-H: [CH2]C1NCCCCN1 + hydrogen atom, [H]; 101.3

### CC(C)c1ccc(S)s1

C-C: methyl radical, [CH3] + C[CH]c1ccc(S)s1; 73.3
S-H: CC(C)c1ccc([S])s1 + hydrogen atom, [H]; 73.5
C-H: C[C](C)c1ccc(S)s1 + hydrogen atom, [H]; 82.3
C-S: CC(C)c1cc[c]s1 + sulfanyl radical, [SH]; 91.9
C-H: [CH2]C(C)c1ccc(S)s1 + hydrogen atom, [H]; 101.9
C-C: isopropyl radical, C[CH]C + Sc1cc[c]s1; 105.7
C-H: CC(C)c1[c]cc(S)s1 + hydrogen atom, [H]; 115.0
C-H: CC(C)c1c[c]c(S)s1 + hydrogen atom, [H]; 116.0

### NC(=O)CSCC(=O)O

C-S: NC(=O)C[S] + [CH2]C(=O)O; 69.7
C-S: [CH2]C(N)=O + O=C(O)C[S]; 73.4
C-C: N[C]=O + [CH2]SCC(=O)O; 82.0
C-C: [CH2]SCC(N)=O + O=[C]O; 85.2
C-H: NC(=O)[CH]SCC(=O)O + hydrogen atom, [H]; 87.2
C-H: NC(=O)CS[CH]C(=O)O + hydrogen atom, [H]; 87.7
C-N: amino radical, [NH2] + O=[C]CSCC(=O)O; 100.9
C-O: NC(=O)CSC[C]=O + hydroxyl radical, [OH]; 109.6
N-H: [NH]C(=O)CSCC(=O)O + hydrogen atom, [H]; 113.6